# Heats of reaction, computed (isolated molecules, 298.15 K, ±0.8 kcal/mol)

| reaction | type | ΔH (kcal/mol) | Gibbs energy of reaction (kcal/mol) |
| --- | --- | --- | --- |
| COc1ccc2cc(S(C)(=O)=O)oc2c1 + nitric acid, O[N+](=O)[O-] → COc1ccc2c([N+](=O)[O-])c(S(C)(=O)=O)oc2c1 + water, O | nitration of the aromatic ring with nitric acid | -21.1 | -19.2 |
| COc1ccc2cc(S(C)(=O)=O)oc2c1 + chlorine, ClCl → COc1ccc2cc(S(C)(=O)=O)oc2c1Cl + hydrogen chloride, Cl | chlorination of the aromatic ring | -24.6 | -24.0 |
| COc1ccc2cc(S(C)(=O)=O)oc2c1 + chlorine, ClCl → COc1ccc2cc(S(=O)(=O)CCl)oc2c1 + hydrogen chloride, Cl | chlorination of a saturated carbon | -22.9 | -22.0 |
| COc1ccc2cc(S(C)(=O)=O)oc2c1 + chlorine, ClCl → COc1cc2oc(S(C)(=O)=O)cc2cc1Cl + hydrogen chloride, Cl | chlorination of the aromatic ring | -26.5 | -25.8 |
| COc1ccc2cc(S(C)(=O)=O)oc2c1 + chlorine, ClCl → CS(=O)(=O)c1cc2ccc(OCCl)cc2o1 + hydrogen chloride, Cl | chlorination of a saturated carbon | -29.4 | -28.6 |
| COc1ccc2cc(S(C)(=O)=O)oc2c1 + nitric acid, O[N+](=O)[O-] → COc1cc2oc(S(C)(=O)=O)cc2cc1[N+](=O)[O-] + water, O | nitration of the aromatic ring with nitric acid | -23.3 | -21.9 |
| CCc1ccnc(C(N)=O)n1 + chlorine, ClCl → NC(=O)c1nccc(CCCl)n1 + hydrogen chloride, Cl | chlorination of a saturated carbon | -28.9 | -28.0 |
| CCc1ccnc(C(N)=O)n1 + nitric acid, O[N+](=O)[O-] → CCc1cc([N+](=O)[O-])nc(C(N)=O)n1 + water, O | nitration of the aromatic ring with nitric acid | -26.8 | -25.3 |
| CCc1ccnc(C(N)=O)n1 + water, O → CCc1ccnc(C(=O)O)n1 + ammonia, N | hydrolysis of the C(=O)-N bond | 3.5 | 3.9 |
| CCc1ccnc(C(N)=O)n1 + chlorine, ClCl → CC(Cl)c1ccnc(C(N)=O)n1 + hydrogen chloride, Cl | chlorination of a saturated carbon | -29.4 | -28.4 |
| CCc1ccnc(C(N)=O)n1 + chlorine, ClCl → CCc1cc(Cl)nc(C(N)=O)n1 + hydrogen chloride, Cl | chlorination of the aromatic ring | -30.6 | -30.1 |
| CCc1ccnc(C(N)=O)n1 + chlorine, ClCl → CCc1nc(C(N)=O)ncc1Cl + hydrogen chloride, Cl | chlorination of the aromatic ring | -27.8 | -27.3 |
| CCc1ccnc(C(N)=O)n1 + nitric acid, O[N+](=O)[O-] → CCc1nc(C(N)=O)ncc1[N+](=O)[O-] + water, O | nitration of the aromatic ring with nitric acid | -23.8 | -22.2 |